Calculated geometry and vibrations (gas phase, Å, at the energy minimum)

**N#C[C@@H](CF)Cc1ccc(F)cc1, C10H9F2N**

Frequencies (harmonic, cm-1): 36, 63, 68, 120, 149, 179, 202, 305, 330, 380, 422, 427, 437, 473, 520, 534, 629, 645, 718, 766, 825, 835, 855, 863, 919, 962, 981, 1009, 1036, 1060, 1085, 1111, 1125, 1180, 1227, 1238, 1253, 1268, 1311, 1324, 1331, 1348, 1386, 1434, 1453, 1494, 1519, 1555, 1643, 1660, 2293, 3062, 3070, 3076, 3120, 3136, 3184, 3189, 3216, 3219
Zero-point energy: 444.2 kJ/mol
Entropy at 298.15 K (vibrations below 60 cm^-1 counted as 60): 450.1 J/(mol K)
Rotational constants (GHz): 1.304, 0.501, 0.411

22
N#C[C@@H](CF)Cc1ccc(F)cc1 C10H9F2N
C 0.30 -0.78 -2.45
H 0.19 0.18 3.52
H -0.22 -2.00 -0.09
H 1.33 1.58 -1.08
H -1.14 1.35 -1.64
C -0.19 0.72 0.17
H 2.97 1.85 0.76
C -0.50 0.32 1.48
C 0.42 0.47 2.51
C -0.97 -0.79 -1.73
H -1.77 -0.88 -2.47
H -0.92 -2.94 -1.43
F 2.54 1.17 3.21
C 1.65 1.02 2.22
C 1.07 1.27 -0.08
C -1.01 -2.03 -0.84
C -1.18 0.51 -0.94
H -1.47 -0.11 1.68
C 2.00 1.42 0.94
F -2.23 -2.06 -0.19
N 1.32 -0.77 -3.00
H -2.19 0.48 -0.53

**COC(CCC(C)=O)(OC)OC(C)=O, C9H16O5**

Frequencies (harmonic, cm-1): 23, 55, 74, 84, 92, 94, 107, 119, 129, 137, 161, 185, 193, 254, 293, 312, 360, 378, 396, 419, 476, 526, 561, 594, 607, 618, 697, 762, 771, 866, 889, 951, 1003, 1018, 1046, 1048, 1074, 1081, 1094, 1117, 1138, 1182, 1186, 1189, 1226, 1227, 1256, 1261, 1279, 1305, 1368, 1398, 1399, 1408, 1468, 1470, 1478, 1479, 1482, 1483, 1488, 1495, 1499, 1510, 1520, 1527, 1765, 1809, 3032, 3046, 3050, 3052, 3065, 3083, 3103, 3123, 3128, 3130, 3144, 3148, 3153, 3160, 3165, 3182
Zero-point energy: 656.3 kJ/mol
Entropy at 298.15 K (vibrations below 60 cm^-1 counted as 60): 546.6 J/(mol K)
Rotational constants (GHz): 0.965, 0.550, 0.501

30
COC(CCC(C)=O)(OC)OC(C)=O C9H16O5
H -2.23 -0.28 -0.54
H 0.02 1.28 -3.81
C 1.45 0.47 0.94
H 0.23 2.43 -2.48
C -0.36 0.67 -0.64
H -1.14 -3.21 2.19
C -1.27 -0.38 -0.03
H -0.69 -1.56 2.60
H 1.40 1.11 -2.70
H -0.29 -1.91 -1.22
C -0.76 -1.82 -0.24
O -0.48 0.53 -2.01
H 3.19 -0.65 0.56
O -0.63 1.97 -0.22
O 1.02 0.48 -0.35
O 1.38 -2.53 0.53
H -2.31 2.19 -1.42
C -0.31 -2.50 2.21
H 0.48 -2.87 2.85
C 0.22 -2.30 0.81
H 3.40 1.09 0.38
C 0.35 1.40 -2.79
H -1.97 3.47 -0.23
H -1.41 -0.15 1.02
O 0.72 0.52 1.90
C -1.97 2.40 -0.41
H 3.27 0.39 2.01
C 2.94 0.32 0.98
H -2.64 1.92 0.31
H -1.62 -2.49 -0.20

**C[S@@](=O)[C@@H](C#N)Cc1ccco1, C8H9NO2S**

Frequencies (harmonic, cm-1): 30, 44, 62, 78, 127, 170, 206, 220, 259, 315, 338, 353, 389, 453, 557, 608, 649, 684, 719, 750, 803, 831, 844, 881, 899, 938, 955, 968, 1005, 1033, 1078, 1104, 1122, 1164, 1182, 1207, 1250, 1282, 1336, 1348, 1359, 1425, 1457, 1473, 1483, 1553, 1651, 2286, 3046, 3060, 3072, 3120, 3155, 3161, 3261, 3271, 3295
Zero-point energy: 414.9 kJ/mol
Entropy at 298.15 K (vibrations below 60 cm^-1 counted as 60): 463.5 J/(mol K)
Rotational constants (GHz): 1.673, 0.463, 0.410

21
C[S@@](=O)[C@@H](C#N)Cc1ccco1 C8H9NO2S
H -0.98 1.66 3.02
C 0.49 -1.05 -2.50
C 0.64 1.61 0.10
H 1.76 -0.86 -0.04
C -0.66 -1.23 -3.34
H 0.37 2.73 2.51
C -1.72 -1.29 -2.51
H -0.68 -1.29 -4.41
C 0.68 -0.88 0.10
C 0.23 0.41 0.81
C 0.09 1.86 3.09
S 0.98 0.42 2.49
H 0.38 1.99 4.13
N 1.01 2.58 -0.42
H -0.85 0.41 0.95
C 0.03 -1.04 -1.22
H 0.43 -1.71 0.76
H 1.52 -0.96 -2.80
H -2.78 -1.42 -2.67
O 0.39 -0.76 3.17
O -1.33 -1.18 -1.21

**CSC[C@@H](C)CN(C)C, C7H17NS**

Frequencies (harmonic, cm-1): 34, 43, 82, 114, 171, 174, 212, 231, 252, 261, 295, 327, 346, 393, 418, 476, 524, 722, 769, 826, 864, 887, 947, 967, 973, 983, 1066, 1074, 1097, 1114, 1126, 1156, 1179, 1219, 1259, 1276, 1309, 1318, 1345, 1357, 1383, 1409, 1415, 1443, 1468, 1470, 1477, 1492, 1493, 1494, 1502, 1506, 1510, 1513, 1518, 2907, 2933, 2940, 3028, 3034, 3039, 3042, 3054, 3076, 3084, 3101, 3105, 3123, 3124, 3124, 3129, 3143
Zero-point energy: 617.7 kJ/mol
Entropy at 298.15 K (vibrations below 60 cm^-1 counted as 60): 454.1 J/(mol K)
Rotational constants (GHz): 2.044, 0.723, 0.618

26
CSC[C@@H](C)CN(C)C C7H17NS
C 0.90 -0.25 -1.92
C 0.11 -0.27 1.63
C -2.20 0.59 1.07
H 0.15 0.54 2.36
S -0.35 -1.75 2.57
H 0.19 -0.00 -2.73
H -1.05 -0.78 -0.10
C 1.62 2.00 -1.60
H 1.75 2.79 -0.87
H -2.64 -0.16 1.71
H -0.08 -3.97 1.81
H 1.00 2.38 -2.43
N 1.03 0.84 -0.96
H 1.11 -0.41 1.23
H 1.11 -2.91 1.04
H -0.98 1.46 -1.16
C -0.25 1.19 -0.37
H -0.58 -2.94 0.47
H -0.10 2.09 0.24
H -2.90 0.82 0.27
C -0.86 0.11 0.52
H 1.87 -0.45 -2.36
H 2.60 1.73 -2.00
C 0.07 -3.00 1.34
H -2.05 1.50 1.66
H 0.56 -1.15 -1.43

**CC(=O)OB(O)[C@@H]1CCC[C@@H]2CCN(C(N)=O)CO[C@H]21, C12H21BN2O5**

Frequencies (harmonic, cm-1): 19, 32, 40, 48, 81, 86, 103, 111, 128, 141, 181, 210, 234, 259, 267, 300, 319, 325, 363, 379, 388, 396, 434, 465, 475, 490, 518, 540, 576, 593, 597, 627, 651, 664, 686, 773, 788, 797, 827, 836, 852, 859, 881, 922, 947, 975, 987, 992, 1015, 1034, 1068, 1072, 1076, 1085, 1101, 1106, 1110, 1122, 1141, 1158, 1163, 1167, 1206, 1240, 1253, 1264, 1290, 1292, 1313, 1321, 1329, 1338, 1354, 1364, 1368, 1375, 1384, 1389, 1391, 1405, 1414, 1416, 1445, 1456, 1463, 1477, 1481, 1486, 1491, 1492, 1498, 1505, 1534, 1635, 1751, 1777, 3010, 3016, 3019, 3024, 3026, 3032, 3038, 3041, 3065, 3071, 3073, 3081, 3086, 3087, 3094, 3140, 3148, 3185, 3577, 3669, 3691
Zero-point energy: 914.8 kJ/mol
Entropy at 298.15 K (vibrations below 60 cm^-1 counted as 60): 597.8 J/(mol K)
Rotational constants (GHz): 0.566, 0.210, 0.190

41
CC(=O)OB(O)[C@@H]1CCC[C@@H]2CCN(C(N)=O)CO[C@H]21 C12H21BN2O5
B -1.94 0.72 -1.10
H -3.63 0.14 -1.78
H 2.81 -2.83 1.23
C 0.46 2.54 1.45
H 3.09 -0.40 -0.03
H -1.92 1.25 -5.61
H 0.84 0.60 -1.04
H -0.65 -2.99 -0.28
N -0.66 -2.71 3.01
H 2.38 1.74 2.05
H 2.23 2.02 0.32
H -1.40 0.54 1.01
H 3.14 -0.60 1.72
C -0.94 0.93 0.09
C -1.34 1.36 -4.71
H -0.15 2.81 -0.60
H 0.75 -0.11 1.90
O -1.46 1.12 -2.37
O 0.06 -1.18 -0.65
O -3.16 0.19 -0.93
O 1.58 -2.45 3.31
C 0.34 0.14 -0.18
H -1.01 2.39 -4.59
O -3.27 0.53 -3.57
C 1.69 1.66 1.21
C -0.33 -2.13 0.31
H 2.12 -2.49 -0.37
C 1.30 0.20 1.00
H -0.66 -2.94 3.99
C -2.14 0.95 -3.52
H -1.17 -1.77 0.92
C 2.50 -0.71 0.84
H 0.76 3.59 1.55
H -1.45 2.98 0.56
H -1.28 -3.28 2.46
C 2.11 -2.20 0.68
H -0.00 2.25 2.39
C -0.56 2.40 0.33
H -0.44 0.74 -4.75
N 0.78 -2.48 1.19
C 0.64 -2.55 2.55